Reaction thermochemistry, calculated (gas phase, 298.15 K, machine-learned potential, ±0.9 kcal/mol)

reaction: type | heat of reaction (kcal/mol)
- CC(C)(C)c1cc2cccc(N)c2[nH]1 + C (methane) = CC(C)C (isobutane) + Cc1cc2cccc(N)c2[nH]1: exchange of groups with methane | 4.3
- CC(C)(C)c1cc2cccc(N)c2[nH]1 + ClCl (chlorine) = CC(C)(CCl)c1cc2cccc(N)c2[nH]1 + Cl (hydrogen chloride): chlorination of a saturated carbon | -28.8
- CC(C)(C)c1cc2cccc(N)c2[nH]1 + O[N+](=O)[O-] (nitric acid) = CC(C)(C)c1cc2ccc([N+](=O)[O-])c(N)c2[nH]1 + O (water): nitration of the aromatic ring with nitric acid | -34.3
- CC(C)(C)c1cc2cccc(N)c2[nH]1 + ClCl (chlorine) = CC(C)(C)c1[nH]c2c(N)cccc2c1Cl + Cl (hydrogen chloride): chlorination of the aromatic ring | -27.2
- CC(C)(C)c1cc2cccc(N)c2[nH]1 + C (methane) = CC (ethane) + CC(C)c1cc2cccc(N)c2[nH]1: exchange of groups with methane | 5.1
- CC(C)(C)c1cc2cccc(N)c2[nH]1 + ClCl (chlorine) = CC(C)(C)c1cc2ccc(Cl)c(N)c2[nH]1 + Cl (hydrogen chloride): chlorination of the aromatic ring | -30.8
- CC(C)(C)c1cc2cccc(N)c2[nH]1 + O[N+](=O)[O-] (nitric acid) = CC(C)(C)c1[nH]c2c(N)cccc2c1[N+](=O)[O-] + O (water): nitration of the aromatic ring with nitric acid | -29.0
- CC(C)(C)c1cc2cccc(O)c2[nH]1 + ClCl (chlorine) = CC(C)(C)c1cc2c(Cl)ccc(O)c2[nH]1 + Cl (hydrogen chloride): chlorination of the aromatic ring | -30.1
- CC(C)(C)c1cc2cccc(O)c2[nH]1 + O[N+](=O)[O-] (nitric acid) = CC(C)(C)c1cc2c([N+](=O)[O-])ccc(O)c2[nH]1 + O (water): nitration of the aromatic ring with nitric acid | -33.1
- CC(C)(C)c1cc2cccc(O)c2[nH]1 + ClCl (chlorine) = CC(C)(CCl)c1cc2cccc(O)c2[nH]1 + Cl (hydrogen chloride): chlorination of a saturated carbon | -28.6
- CC(C)(C)c1cc2cccc(O)c2[nH]1 + C (methane) = CC(C)C (isobutane) + Cc1cc2cccc(O)c2[nH]1: exchange of groups with methane | 4.3
- CC(C)(C)c1cc2cccc(O)c2[nH]1 + ClCl (chlorine) = CC(C)(C)c1[nH]c2c(O)cccc2c1Cl + Cl (hydrogen chloride): chlorination of the aromatic ring | -27.1
- CC(C)(C)c1cc2cccc(O)c2[nH]1 + O[N+](=O)[O-] (nitric acid) = CC(C)(C)c1[nH]c2c(O)cccc2c1[N+](=O)[O-] + O (water): nitration of the aromatic ring with nitric acid | -29.0
- CC(C)(C)c1cc2cccc(S(C)(=O)=O)c2[nH]1 + ClCl (chlorine) = CC(C)(C)c1cc2cc(Cl)cc(S(C)(=O)=O)c2[nH]1 + Cl (hydrogen chloride): chlorination of the aromatic ring | -28.4
- CC(C)(C)c1cc2cccc(S(C)(=O)=O)c2[nH]1 + C (methane) = CC(C)C (isobutane) + Cc1cc2cccc(S(C)(=O)=O)c2[nH]1: exchange of groups with methane | 4.6
- CC(C)(C)c1cc2cccc(S(C)(=O)=O)c2[nH]1 + O[N+](=O)[O-] (nitric acid) = CC(C)(C)c1cc2c([N+](=O)[O-])ccc(S(C)(=O)=O)c2[nH]1 + O (water): nitration of the aromatic ring with nitric acid | -29.7
- CC(C)(C)c1cc2cccc(S(C)(=O)=O)c2[nH]1 + O[N+](=O)[O-] (nitric acid) = CC(C)(C)c1[nH]c2c(S(C)(=O)=O)cccc2c1[N+](=O)[O-] + O (water): nitration of the aromatic ring with nitric acid | -27.6
- CC(C)(C)c1cc2cccc(S(C)(=O)=O)c2[nH]1 + ClCl (chlorine) = CC(C)(C)c1cc2cccc(S(=O)(=O)CCl)c2[nH]1 + Cl (hydrogen chloride): chlorination of a saturated carbon | -23.8
- CC(C)(C)c1cc2cccc(S(C)(=O)=O)c2[nH]1 + ClCl (chlorine) = CC(C)(C)c1cc2c(Cl)ccc(S(C)(=O)=O)c2[nH]1 + Cl (hydrogen chloride): chlorination of the aromatic ring | -30.0
- CC(C)(C)c1cc2cccc(S(C)(=O)=O)c2[nH]1 + ClCl (chlorine) = CC(C)(CCl)c1cc2cccc(S(C)(=O)=O)c2[nH]1 + Cl (hydrogen chloride): chlorination of a saturated carbon | -28.1